## Reaction enthalpies from bond strengths (calculated, gas phase, 298.15 K, bond dissociation enthalpies in kcal/mol, ±0.5 kcal/mol)

CSC(=S)Cc1ccc(C)cc1 + hydrogen bromide (Br) -> Cc1ccc(Br)cc1 + CSC(C)=S: ΔH 6.1 kcal/mol
  broken: C-C in CSC(=S)Cc1ccc(C)cc1 90.9, Br-H in hydrogen bromide (Br) 87.2
  formed: C-Br in Cc1ccc(Br)cc1 82.4, C-H in CSC(C)=S 89.6

CC(=N)N + water (O) -> hydroxylamine (NO) + CC=N: ΔH 56.6 kcal/mol
  broken: N-C in CC(=N)N 96.5, O-H in water (O) 118.6
  formed: N-O in hydroxylamine (NO) 63.6, C-H in CC=N 94.9